# Calculated enthalpies of homolysis (gas phase, 298.15 K, some bonds left out, ±0.7 kcal/mol)

## C#CC(O)CC(=O)Nc1ccc(C(F)(F)Cl)c(Cl)c1

| bond | radicals formed | enthalpy of homolysis (kcal/mol) |
| --- | --- | --- |
| C-C | C#C[CH]O + [CH2]C(=O)Nc1ccc(C(F)(F)Cl)c(Cl)c1 | 73.0 |
| C-Cl | C#CC(O)CC(=O)Nc1ccc([C](F)F)c(Cl)c1 + chlorine atom ([Cl]) | 79.0 |
| C-O | C#C[CH]CC(=O)Nc1ccc(C(F)(F)Cl)c(Cl)c1 + hydroxyl radical ([OH]) | 83.5 |
| C-H | C#C[C](O)CC(=O)Nc1ccc(C(F)(F)Cl)c(Cl)c1 + hydrogen atom ([H]) | 83.7 |
| C-N | C#CC(O)C[C]=O + [NH]c1ccc(C(F)(F)Cl)c(Cl)c1 | 87.1 |
| C-C | C#CC([CH2])O + O=[C]Nc1ccc(C(F)(F)Cl)c(Cl)c1 | 91.6 |
| C-Cl | C#CC(O)CC(=O)Nc1c[c]c(C(F)(F)Cl)cc1 + chlorine atom ([Cl]) | 94.8 |
| C-H | C#CC(O)[CH]C(=O)Nc1ccc(C(F)(F)Cl)c(Cl)c1 + hydrogen atom ([H]) | 97.4 |
| N-H | C#CC(O)CC(=O)[N]c1ccc(C(F)(F)Cl)c(Cl)c1 + hydrogen atom ([H]) | 98.4 |
| C-C | C#CC(O)CC(=O)Nc1cc[c]c(Cl)c1 + F[C](F)Cl | 105.5 |
| O-H | C#CC([O])CC(=O)Nc1ccc(C(F)(F)Cl)c(Cl)c1 + hydrogen atom ([H]) | 109.1 |
| C-F | C#CC(O)CC(=O)Nc1ccc([C](F)Cl)c(Cl)c1 + fluorine atom ([F]) | 110.8 |
| C-N | C#CC(O)CC([NH])=O + FC(F)(Cl)c1cc[c]cc1Cl | 112.1 |
| C-H | C#CC(O)CC(=O)Nc1c[c]c(C(F)(F)Cl)c(Cl)c1 + hydrogen atom ([H]) | 113.7 |
| C-H | C#CC(O)CC(=O)Nc1[c]cc(C(F)(F)Cl)c(Cl)c1 + hydrogen atom ([H]) | 114.2 |
| C-H | C#CC(O)CC(=O)Nc1[c]c(Cl)c(C(F)(F)Cl)cc1 + hydrogen atom ([H]) | 115.2 |
| C-C | [C]#C + O=C(C[CH]O)Nc1ccc(C(F)(F)Cl)c(Cl)c1 | 119.0 |
| C-H | [C]#CC(O)CC(=O)Nc1ccc(C(F)(F)Cl)c(Cl)c1 + hydrogen atom ([H]) | 133.9 |

## C#CC(OC)c1csc(C(=O)Nc2ccc(Cl)cn2)n1

| bond | radicals formed | enthalpy of homolysis (kcal/mol) |
| --- | --- | --- |
| C-O | C#C[CH]c1csc(C(=O)Nc2ccc(Cl)cn2)n1 + methoxy radical (C[O]) | 63.9 |
| C-H | C#C[C](OC)c1csc(C(=O)Nc2ccc(Cl)cn2)n1 + hydrogen atom ([H]) | 75.6 |
| C-O | C#CC([O])c1csc(C(=O)Nc2ccc(Cl)cn2)n1 + methyl radical ([CH3]) | 87.2 |
| C-C | C#C[CH]OC + O=C(Nc1ccc(Cl)cn1)c1n[c]cs1 | 90.0 |
| C-N | C#CC(OC)c1csc([C]=O)n1 + [NH]c1ccc(Cl)cn1 | 92.4 |
| C-Cl | C#CC(OC)c1csc(C(=O)Nc2cc[c]cn2)n1 + chlorine atom ([Cl]) | 97.3 |
| C-H | C#CC(O[CH2])c1csc(C(=O)Nc2ccc(Cl)cn2)n1 + hydrogen atom ([H]) | 98.1 |
| C-C | C#CC(OC)c1cs[c]n1 + O=[C]Nc1ccc(Cl)cn1 | 104.6 |
| C-C | [C]#C + CO[CH]c1csc(C(=O)Nc2ccc(Cl)cn2)n1 | 106.9 |
| N-H | C#CC(OC)c1csc(C(=O)[N]c2ccc(Cl)cn2)n1 + hydrogen atom ([H]) | 108.9 |
| C-H | C#CC(OC)c1csc(C(=O)Nc2ccc(Cl)[c]n2)n1 + hydrogen atom ([H]) | 109.3 |
| C-H | C#CC(OC)c1csc(C(=O)Nc2c[c]c(Cl)cn2)n1 + hydrogen atom ([H]) | 114.2 |
| C-H | C#CC(OC)c1csc(C(=O)Nc2[c]cc(Cl)cn2)n1 + hydrogen atom ([H]) | 114.4 |
| C-N | C#CC(OC)c1csc(C([NH])=O)n1 + Clc1cc[c]nc1 | 116.0 |
| C-H | C#CC(OC)c1[c]sc(C(=O)Nc2ccc(Cl)cn2)n1 + hydrogen atom ([H]) | 119.8 |
| C-H | [C]#CC(OC)c1csc(C(=O)Nc2ccc(Cl)cn2)n1 + hydrogen atom ([H]) | 133.2 |

## C#CC(Oc1cccnn1)c1cc(Cl)cc(C#CC(N)=O)c1N

| bond | radicals formed | enthalpy of homolysis (kcal/mol) |
| --- | --- | --- |
| C-O | C#C[CH]c1cc(Cl)cc(C#CC(N)=O)c1N + [O]c1cccnn1 | 57.7 |
| C-H | C#C[C](Oc1cccnn1)c1cc(Cl)cc(C#CC(N)=O)c1N + hydrogen atom ([H]) | 82.9 |
| C-C | C#C[CH]Oc1cccnn1 + NC(=O)C#Cc1cc(Cl)c[c]c1N | 93.4 |
| N-H | C#CC(Oc1cccnn1)c1cc(Cl)cc(C#CC(N)=O)c1[NH] + hydrogen atom ([H]) | 94.4 |
| C-N | C#CC(Oc1cccnn1)c1cc(Cl)cc(C#C[C]=O)c1N + amino radical ([NH2]) | 96.5 |
| C-Cl | C#CC(Oc1cccnn1)c1c[c]cc(C#CC(N)=O)c1N + chlorine atom ([Cl]) | 97.5 |
| C-O | C#CC([O])c1cc(Cl)cc(C#CC(N)=O)c1N + [c]1cccnn1 | 106.7 |
| C-C | [C]#C + NC(=O)C#Cc1cc(Cl)cc([CH]Oc2cccnn2)c1N | 109.8 |
| C-H | C#CC(Oc1cc[c]nn1)c1cc(Cl)cc(C#CC(N)=O)c1N + hydrogen atom ([H]) | 110.1 |
| C-C | [C]#Cc1cc(Cl)cc(C(C#C)Oc2cccnn2)c1N + N[C]=O | 110.7 |
| C-N | C#CC(Oc1cccnn1)c1[c]c(C#CC(N)=O)cc(Cl)c1 + amino radical ([NH2]) | 112.1 |
| C-H | C#CC(Oc1c[c]cnn1)c1cc(Cl)cc(C#CC(N)=O)c1N + hydrogen atom ([H]) | 112.2 |
| N-H | C#CC(Oc1cccnn1)c1cc(Cl)cc(C#CC([NH])=O)c1N + hydrogen atom ([H]) | 112.8 |
| C-H | C#CC(Oc1[c]ccnn1)c1cc(Cl)cc(C#CC(N)=O)c1N + hydrogen atom ([H]) | 113.8 |
| C-H | C#CC(Oc1cccnn1)c1[c]c(Cl)cc(C#CC(N)=O)c1N + hydrogen atom ([H]) | 114.8 |
| C-H | C#CC(Oc1cccnn1)c1cc(Cl)[c]c(C#CC(N)=O)c1N + hydrogen atom ([H]) | 115.2 |
| C-H | [C]#CC(Oc1cccnn1)c1cc(Cl)cc(C#CC(N)=O)c1N + hydrogen atom ([H]) | 133.9 |
| C-C | C#CC(Oc1cccnn1)c1cc(Cl)c[c]c1N + [C]#CC(N)=O | 142.7 |

## C#CC(c1cnccn1)N(c1nccnc1C(F)F)C(C)(C)C

| bond | radicals formed | enthalpy of homolysis (kcal/mol) |
| --- | --- | --- |
| C-N | C#C[CH]c1cnccn1 + CC(C)(C)[N]c1nccnc1C(F)F | 47.3 |
| C-N | C#CC([N]c1nccnc1C(F)F)c1cnccn1 + tert-butyl radical (C[C](C)C) | 67.8 |
| C-H | C#C[C](c1cnccn1)N(c1nccnc1C(F)F)C(C)(C)C + hydrogen atom ([H]) | 74.2 |
| C-C | C#C[CH]N(c1nccnc1C(F)F)C(C)(C)C + [c]1cnccn1 | 76.9 |
| C-C | C#CC(c1cnccn1)N([C](C)C)c1nccnc1C(F)F + methyl radical ([CH3]) | 78.1 |
| C-N | C#CC([N]C(C)(C)C)c1cnccn1 + FC(F)c1[c]nccn1 | 89.4 |
| C-C | C#CC(c1cnccn1)N(c1[c]nccn1)C(C)(C)C + F[CH]F | 94.2 |
| C-H | C#CC(c1cnccn1)N(c1nccnc1[C](F)F)C(C)(C)C + hydrogen atom ([H]) | 95.1 |
| C-H | C#CC(c1cnccn1)N(c1nccnc1C(F)F)C([CH2])(C)C + hydrogen atom ([H]) | 100.2 |
| C-C | [C]#C + CC(C)(C)N([CH]c1cnccn1)c1nccnc1C(F)F | 102.4 |
| C-H | C#CC(c1cnccn1)N(c1n[c]cnc1C(F)F)C(C)(C)C + hydrogen atom ([H]) | 105.8 |
| C-F | C#CC(c1cnccn1)N(c1nccnc1[CH]F)C(C)(C)C + fluorine atom ([F]) | 106.8 |
| C-H | C#CC(c1cn[c]cn1)N(c1nccnc1C(F)F)C(C)(C)C + hydrogen atom ([H]) | 106.9 |
| C-H | C#CC(c1[c]nccn1)N(c1nccnc1C(F)F)C(C)(C)C + hydrogen atom ([H]) | 107.4 |
| C-H | C#CC(c1cnc[c]n1)N(c1nccnc1C(F)F)C(C)(C)C + hydrogen atom ([H]) | 107.7 |
| C-H | C#CC(c1cnccn1)N(c1nc[c]nc1C(F)F)C(C)(C)C + hydrogen atom ([H]) | 108.2 |
| C-H | [C]#CC(c1cnccn1)N(c1nccnc1C(F)F)C(C)(C)C + hydrogen atom ([H]) | 133.7 |

## C#CC1(Br)CON(C(C)=O)C1

| bond | radicals formed | enthalpy of homolysis (kcal/mol) |
| --- | --- | --- |
| C-Br | C#C[C]1CON(C(C)=O)C1 + bromine atom ([Br]) | 54.7 |
| C-N | C#CC1(Br)C[N]OC1 + acetyl radical (C[C]=O) | 72.0 |
| C-H | C#CC1(Br)[CH]N(C(C)=O)OC1 + hydrogen atom ([H]) | 89.0 |
| C-C | C#CC1(Br)CON([C]=O)C1 + methyl radical ([CH3]) | 90.5 |
| C-H | C#CC1(Br)CON(C([CH2])=O)C1 + hydrogen atom ([H]) | 98.7 |
| C-C | [C]#C + CC(=O)N1C[C](Br)CO1 | 120.2 |
| C-H | [C]#CC1(Br)CON(C(C)=O)C1 + hydrogen atom ([H]) | 134.1 |

## C#CC1(C(=O)C2NC3COc4ncnnc4C32)CC1

| bond | radicals formed | enthalpy of homolysis (kcal/mol) |
| --- | --- | --- |
| C-C | C#CC1([C]=O)CC1 + [CH]1NC2COc3ncnnc3C12 | 84.4 |
| C-H | C#CC1(C(=O)[C]2NC3COc4ncnnc4C23)CC1 + hydrogen atom ([H]) | 84.4 |
| C-C | C#C[C]1CC1 + O=[C]C1NC2COc3ncnnc3C12 | 89.2 |
| C-H | C#CC1(C(=O)C2N[C]3COc4ncnnc4C32)CC1 + hydrogen atom ([H]) | 95.7 |
| C-H | C#CC1(C(=O)C2NC3[CH]Oc4ncnnc4C32)CC1 + hydrogen atom ([H]) | 96.1 |
| C-H | C#CC1(C(=O)C2NC3COc4ncnnc4[C]32)CC1 + hydrogen atom ([H]) | 97.5 |
| N-H | C#CC1(C(=O)C2[N]C3COc4ncnnc4C32)CC1 + hydrogen atom ([H]) | 100.0 |
| C-H | C#CC1(C(=O)C2NC3COc4n[c]nnc4C32)CC1 + hydrogen atom ([H]) | 111.1 |
| C-H | C#CC1(C(=O)C2NC3COc4ncnnc4C32)[CH]C1 + hydrogen atom ([H]) | 112.3 |
| C-C | [C]#C + O=C([C]1CC1)C1NC2COc3ncnnc3C21 | 130.5 |
| C-H | [C]#CC1(C(=O)C2NC3COc4ncnnc4C32)CC1 + hydrogen atom ([H]) | 132.0 |